Reaction enthalpies from bond strengths, calculated (gas phase, 298.15 K, bond dissociation enthalpies in kJ/mol, ±2 kJ/mol)

CC(=O)OC(N)C(=O)OCCN + hydrogen chloride (Cl) -> CC(=O)OC(Cl)C(=O)OCCN + ammonia (N); broken C-N in CC(=O)OC(N)C(=O)OCCN 360, Cl-H in hydrogen chloride (Cl) 431; formed C-Cl in CC(=O)OC(Cl)C(=O)OCCN 310, N-H in ammonia (N) 449; ΔH 791 - 759 = 32 kJ/mol